Conformers, calculated (gas phase, atoms numbered as in the SMILES, hydrogens last, ±0.4 kJ/mol):

C#CCCC(=O)OC(=O)CC#N:

{"conformer": "1", "shape": "C2-C3-C4-C5 -178°; C3-C4-C5-O6 0°; C4-C5-O7-C8 165°; C5-O7-C8-O9 138°; O7-C8-C10-C11 -28°", "energy_above_the_lowest_kj_per_mol": 0.00}
{"conformer": "2", "shape": "C2-C3-C4-C5 69°; C3-C4-C5-O6 19°; C4-C5-O7-C8 -163°; C5-O7-C8-O9 -138°; O7-C8-C10-C11 28°", "energy_above_the_lowest_kj_per_mol": 0.73}
{"conformer": "3", "shape": "C2-C3-C4-C5 68°; C3-C4-C5-O6 19°; C4-C5-O7-C8 173°; C5-O7-C8-O9 136°; O7-C8-C10-C11 -35°", "energy_above_the_lowest_kj_per_mol": 3.18}
{"conformer": "4", "shape": "C2-C3-C4-C5 58°; C3-C4-C5-O6 -144°; C4-C5-O7-C8 180°; C5-O7-C8-O9 -144°; O7-C8-C10-C11 45°", "energy_above_the_lowest_kj_per_mol": 5.90}

19
C#CCCC(=O)OC(=O)CC#N conformer 1, 0.00 kJ/mol
C -1.2178 0.6454 4.2649
C -0.9325 0.0771 3.2417
C -0.5975 -0.5819 1.9823
C -0.7270 0.3814 0.8079
C -0.4337 -0.2930 -0.4939
O -0.1313 -1.4385 -0.6646
O -0.5848 0.5901 -1.5394
C -0.0611 0.2588 -2.7731
O -0.6837 0.4728 -3.7618
C 1.3593 -0.2846 -2.7925
C 2.1773 0.1918 -1.6819
N 2.7882 0.5827 -0.7826
H -1.4637 1.1356 5.1737
H -1.2515 -1.4399 1.8303
H 0.4207 -0.9674 2.0265
H -0.0370 1.2202 0.9073
H -1.7282 0.8096 0.7505
H 1.3065 -1.3715 -2.7535
H 1.7977 0.0115 -3.7418

19
C#CCCC(=O)OC(=O)CC#N conformer 2, 0.73 kJ/mol
C 3.4345 1.7504 -0.0083
C 2.2559 1.9949 -0.0562
C 0.8196 2.2489 -0.1509
C 0.0921 1.1180 -0.8700
C 0.0674 -0.1398 -0.0576
O 0.2454 -0.2423 1.1206
O -0.2119 -1.2269 -0.8563
C -0.6214 -2.4004 -0.2552
O -0.1917 -3.4436 -0.6267
C -1.6998 -2.2843 0.8112
C -2.5788 -1.1347 0.6226
N -3.2462 -0.2091 0.4421
H 4.4737 1.5411 0.0467
H 0.4046 2.3718 0.8488
H 0.6518 3.1787 -0.6930
H -0.9539 1.3824 -1.0446
H 0.5392 0.9036 -1.8386
H -1.2083 -2.2010 1.7792
H -2.2723 -3.2078 0.7862

19
C#CCCC(=O)OC(=O)CC#N conformer 3, 3.18 kJ/mol
C -0.4624 2.1100 2.1975
C -1.2366 1.2676 1.8215
C -2.1301 0.2511 1.2714
C -1.7772 -0.0641 -0.1791
C -0.4568 -0.7674 -0.2895
O 0.1251 -1.3417 0.5836
O -0.0057 -0.7342 -1.5883
C 1.2627 -1.2015 -1.8821
O 1.4290 -1.8899 -2.8361
C 2.3981 -0.7246 -0.9938
C 2.2398 0.6502 -0.5298
N 2.1136 1.7424 -0.1747
H 0.2286 2.8466 2.5239
H -3.1597 0.6037 1.3170
H -2.0662 -0.6567 1.8703
H -2.5239 -0.7234 -0.6263
H -1.7408 0.8393 -0.7848
H 2.4488 -1.3850 -0.1297
H 3.3138 -0.8222 -1.5709

19
C#CCCC(=O)OC(=O)CC#N conformer 4, 5.90 kJ/mol
C -0.6108 -1.6603 2.1863
C -1.0991 -0.5956 1.9062
C -1.5993 0.7172 1.5085
C -0.4587 1.6357 1.0678
C 0.3643 1.1045 -0.0719
O 1.5447 1.2397 -0.2062
O -0.4427 0.5093 -1.0158
C 0.0718 -0.0569 -2.1667
O -0.5520 0.0395 -3.1749
C 1.3767 -0.8265 -2.0807
C 1.4609 -1.7350 -0.9414
N 1.5348 -2.4782 -0.0603
H -0.1718 -2.6016 2.4075
H -2.1196 1.1868 2.3426
H -2.3194 0.6034 0.6996
H 0.2320 1.8273 1.8846
H -0.8658 2.5934 0.7368
H 1.4592 -1.3909 -3.0057
H 2.1949 -0.1119 -2.0165

C#CCCC(=O)OC(=O)CC(C)(C)C:

{"conformer": "1", "shape": "C2-C3-C4-C5 -68°; C3-C4-C5-O6 -34°; C4-C5-O7-C8 39°; C5-O7-C8-O9 15°; O7-C8-C10-C11 91°", "energy_above_the_lowest_kj_per_mol": 0.00}
{"conformer": "2", "shape": "C2-C3-C4-C5 -175°; C3-C4-C5-O6 52°; C4-C5-O7-C8 60°; C5-O7-C8-O9 8°; O7-C8-C10-C11 93°", "energy_above_the_lowest_kj_per_mol": 0.33}
{"conformer": "3", "shape": "C2-C3-C4-C5 180°; C3-C4-C5-O6 -16°; C4-C5-O7-C8 37°; C5-O7-C8-O9 10°; O7-C8-C10-C11 180°", "energy_above_the_lowest_kj_per_mol": 1.27}
{"conformer": "4", "shape": "C2-C3-C4-C5 -176°; C3-C4-C5-O6 50°; C4-C5-O7-C8 61°; C5-O7-C8-O9 7°; O7-C8-C10-C11 176°", "energy_above_the_lowest_kj_per_mol": 1.46}
{"conformer": "5", "shape": "C2-C3-C4-C5 180°; C3-C4-C5-O6 1°; C4-C5-O7-C8 173°; C5-O7-C8-O9 136°; O7-C8-C10-C11 -139°", "energy_above_the_lowest_kj_per_mol": 1.91}

C#CCCC(=O)OC(=O)CC(F)(F)F:

{"conformer": "1", "shape": "C2-C3-C4-C5 -53°; C3-C4-C5-O6 130°; C4-C5-O7-C8 164°; C5-O7-C8-O9 146°; O7-C8-C10-C11 -153°", "energy_above_the_lowest_kj_per_mol": 0.00}
{"conformer": "2", "shape": "C2-C3-C4-C5 -59°; C3-C4-C5-O6 129°; C4-C5-O7-C8 -171°; C5-O7-C8-O9 -130°; O7-C8-C10-C11 50°", "energy_above_the_lowest_kj_per_mol": 2.17}
{"conformer": "3", "shape": "C2-C3-C4-C5 -180°; C3-C4-C5-O6 -2°; C4-C5-O7-C8 145°; C5-O7-C8-O9 -18°; O7-C8-C10-C11 78°", "energy_above_the_lowest_kj_per_mol": 2.34}
{"conformer": "4", "shape": "C2-C3-C4-C5 68°; C3-C4-C5-O6 26°; C4-C5-O7-C8 -41°; C5-O7-C8-O9 -9°; O7-C8-C10-C11 -175°", "energy_above_the_lowest_kj_per_mol": 2.54}
{"conformer": "5", "shape": "C2-C3-C4-C5 -174°; C3-C4-C5-O6 46°; C4-C5-O7-C8 66°; C5-O7-C8-O9 8°; O7-C8-C10-C11 85°", "energy_above_the_lowest_kj_per_mol": 2.89}

C#CCCC(=O)OC(=O)CC(N)=O:

{"conformer": "1", "shape": "C2-C3-C4-C5 179°; C3-C4-C5-O6 -3°; C4-C5-O7-C8 152°; C5-O7-C8-O9 -29°; O7-C8-C10-C11 166°; hydrogen bond N12-H···O9 1.99 Å", "energy_above_the_lowest_kj_per_mol": 0.00}
{"conformer": "2", "shape": "C2-C3-C4-C5 -70°; C3-C4-C5-O6 -15°; C4-C5-O7-C8 153°; C5-O7-C8-O9 163°; O7-C8-C10-C11 -45°", "energy_above_the_lowest_kj_per_mol": 2.67}
{"conformer": "3", "shape": "C2-C3-C4-C5 -179°; C3-C4-C5-O6 121°; C4-C5-O7-C8 162°; C5-O7-C8-O9 162°; O7-C8-C10-C11 -45°", "energy_above_the_lowest_kj_per_mol": 2.92}
{"conformer": "4", "shape": "C2-C3-C4-C5 -71°; C3-C4-C5-O6 94°; C4-C5-O7-C8 163°; C5-O7-C8-O9 151°; O7-C8-C10-C11 -38°", "energy_above_the_lowest_kj_per_mol": 3.84}
{"conformer": "5", "shape": "C2-C3-C4-C5 -61°; C3-C4-C5-O6 133°; C4-C5-O7-C8 -156°; C5-O7-C8-O9 -163°; O7-C8-C10-C11 45°", "energy_above_the_lowest_kj_per_mol": 5.38}